Conformers (computed, gas phase, atoms numbered as in the SMILES, hydrogens last, from a machine-learned potential, ±0.004 eV)

**COc1cncc(C(C)C)c1**

{"conformer": "1", "shape": "C1-O2-C3-C4 179°; C6-C7-C8-C9 -118°", "relative_energy_ev": 0.000}
{"conformer": "2", "shape": "C1-O2-C3-C4 0°; C6-C7-C8-C9 -118°", "relative_energy_ev": 0.001}
{"conformer": "3", "shape": "C1-O2-C3-C4 0°; C6-C7-C8-C9 62°", "relative_energy_ev": 0.015}
{"conformer": "4", "shape": "C1-O2-C3-C4 -180°; C6-C7-C8-C9 62°", "relative_energy_ev": 0.025}

**CN(C)CN(C=O)CCC#N**

{"conformer": "1", "shape": "C1-N2-C4-N5 -70°; N2-C4-N5-C6 114°; C4-N5-C6-O7 179°; C4-N5-C8-C9 -104°; N5-C8-C9-C10 60°", "relative_energy_ev": 0.000}
{"conformer": "2", "shape": "C1-N2-C4-N5 165°; N2-C4-N5-C6 109°; C4-N5-C6-O7 -176°; C4-N5-C8-C9 98°; N5-C8-C9-C10 -178°", "relative_energy_ev": 0.047}
{"conformer": "3", "shape": "C1-N2-C4-N5 -162°; N2-C4-N5-C6 -125°; C4-N5-C6-O7 -170°; C4-N5-C8-C9 -126°; N5-C8-C9-C10 64°", "relative_energy_ev": 0.065}
{"conformer": "4", "shape": "C1-N2-C4-N5 70°; N2-C4-N5-C6 -111°; C4-N5-C6-O7 -176°; C4-N5-C8-C9 -74°; N5-C8-C9-C10 -56°", "relative_energy_ev": 0.097}